**Reaction enthalpies from bond strengths, calculated (gas phase, 298.15 K, bond dissociation enthalpies in kJ/mol, machine-learned potential, ±3 kJ/mol)**

O=S(=O)(NCc1ccccc1)c1cccc(Cl)c1 + C → Cc1cccc(S(=O)(=O)NCc2ccccc2)c1 + Cl; broken C-Cl in O=S(=O)(NCc1ccccc1)c1cccc(Cl)c1 407, C-H in C 438; formed C-C in Cc1cccc(S(=O)(=O)NCc2ccccc2)c1 437, Cl-H in Cl 431; ΔH 845 - 868 = -23 kJ/mol